# Bond dissociation enthalpies, calculated (gas phase, 298.15 K, some bonds left out, from a machine-learned potential, ±2 kJ/mol)

## CC(=O)OC1CCCCC1S(C)(=O)=O

bond: radicals formed | bond dissociation enthalpy (kJ/mol)
C-H: [CH2]S(=O)(=O)C1CCCCC1OC(C)=O + hydrogen atom ([H]) | 436.9
C-H: CC(=O)OC1[CH]CCCC1S(C)(=O)=O + hydrogen atom ([H]) | 420.3
C-O: acetyl radical (C[C]=O) + CS(=O)(=O)C1CCCCC1[O] | 419.8
C-H: CC(=O)OC1C[CH]CCC1S(C)(=O)=O + hydrogen atom ([H]) | 417.1
C-H: [CH2]C(=O)OC1CCCCC1S(C)(=O)=O + hydrogen atom ([H]) | 416.2
C-H: CC(=O)OC1CCC[CH]C1S(C)(=O)=O + hydrogen atom ([H]) | 416.0
C-H: CC(=O)OC1CC[CH]CC1S(C)(=O)=O + hydrogen atom ([H]) | 415.1
C-H: CC(=O)OC1CCCC[C]1S(C)(=O)=O + hydrogen atom ([H]) | 414.3
C-H: CC(=O)O[C]1CCCCC1S(C)(=O)=O + hydrogen atom ([H]) | 413.9
C-C: methyl radical ([CH3]) + CS(=O)(=O)C1CCCCC1O[C]=O | 398.1
C-O: CC([O])=O + CS(=O)(=O)C1[CH]CCCC1 | 380.2
C-S: CC(=O)OC1[CH]CCCC1 + C[S](=O)=O | 303.8
C-S: CC(=O)OC1CCCCC1[S](=O)=O + methyl radical ([CH3]) | 298.6

## CC(=O)OC1CCCCC1[N+](=O)[O-]

C-O: acetyl radical (C[C]=O) + [O]C1CCCCC1[N+](=O)[O-] | 424.8
C-H: CC(=O)OC1[CH]CCCC1[N+](=O)[O-] + hydrogen atom ([H]) | 421.8
C-H: CC(=O)OC1CCC[CH]C1[N+](=O)[O-] + hydrogen atom ([H]) | 417.8
C-H: [CH2]C(=O)OC1CCCCC1[N+](=O)[O-] + hydrogen atom ([H]) | 417.1
C-H: CC(=O)OC1C[CH]CCC1[N+](=O)[O-] + hydrogen atom ([H]) | 416.9
C-H: CC(=O)OC1CC[CH]CC1[N+](=O)[O-] + hydrogen atom ([H]) | 416.5
C-H: CC(=O)O[C]1CCCCC1[N+](=O)[O-] + hydrogen atom ([H]) | 414.4
C-C: methyl radical ([CH3]) + O=[C]OC1CCCCC1[N+](=O)[O-] | 398.6
C-O: CC([O])=O + O=[N+]([O-])C1[CH]CCCC1 | 377.6
C-N: CC(=O)OC1[CH]CCCC1 + O=[N+][O-] | 263.4

## CC(=O)OC1CCCCC1c1ccccc1

C-H: CC(=O)OC1CCCCC1c1cc[c]cc1 + hydrogen atom ([H]) | 472.3
C-H: CC(=O)OC1CCCCC1c1c[c]ccc1 + hydrogen atom ([H]) | 470.5
C-H: CC(=O)OC1CCCCC1c1[c]cccc1 + hydrogen atom ([H]) | 468.6
C-C: CC(=O)OC1[CH]CCCC1 + phenyl radical ([c]1ccccc1) | 431.8
C-O: acetyl radical (C[C]=O) + [O]C1CCCCC1c1ccccc1 | 424.8
C-H: CC(=O)OC1[CH]CCCC1c1ccccc1 + hydrogen atom ([H]) | 420.7
C-H: CC(=O)OC1CC[CH]CC1c1ccccc1 + hydrogen atom ([H]) | 415.3
C-H: CC(=O)OC1C[CH]CCC1c1ccccc1 + hydrogen atom ([H]) | 415.1
C-H: CC(=O)O[C]1CCCCC1c1ccccc1 + hydrogen atom ([H]) | 415.1
C-H: CC(=O)OC1CCC[CH]C1c1ccccc1 + hydrogen atom ([H]) | 414.3
C-H: [CH2]C(=O)OC1CCCCC1c1ccccc1 + hydrogen atom ([H]) | 412.7
C-C: methyl radical ([CH3]) + O=[C]OC1CCCCC1c1ccccc1 | 393.9
C-O: CC([O])=O + [CH]1CCCCC1c1ccccc1 | 381.1
C-H: CC(=O)OC1CCCC[C]1c1ccccc1 + hydrogen atom ([H]) | 376.8